Conformers, computed (gas phase, atoms numbered as in the SMILES, hydrogens last, from a machine-learned potential, ±0.1 kcal/mol)

C#C[C@H](C=O)CS(C)(=O)=O:

conformer,shape,ΔE (kcal/mol)
1,C2-C3-C4-O5 -117°; C2-C3-C6-S7 -165°; C3-C6-S7-C8 -107°,0.00
2,C2-C3-C4-O5 -137°; C2-C3-C6-S7 -81°; C3-C6-S7-C8 -170°,1.38
3,C2-C3-C4-O5 -105°; C2-C3-C6-S7 -153°; C3-C6-S7-C8 -160°,1.50
4,C2-C3-C4-O5 172°; C2-C3-C6-S7 63°; C3-C6-S7-C8 -87°,1.65
5,C2-C3-C4-O5 115°; C2-C3-C6-S7 171°; C3-C6-S7-C8 52°,2.28

CC(=O)c1sncc1N:

conformer,shape,ΔE (kcal/mol)
1,C1-C2-C4-S5 -2°; C7-C8-N9-H14 -25°; hydrogen bond N9-H···O3 2.08 Å,0.00
2,C1-C2-C4-S5 -179°; C7-C8-N9-H14 -153°,5.09

Cc1ccc(CC(=O)O[C@H](C)CC#N)cc1:

conformer,shape,ΔE (kcal/mol)
1,C4-C5-C6-C7 80°; C5-C6-C7-O8 -98°; C6-C7-O9-C10 -173°; C7-O9-C10-C11 -162°; O9-C10-C12-C13 180°,0.00
2,C4-C5-C6-C7 -94°; C5-C6-C7-O8 100°; C6-C7-O9-C10 169°; C7-O9-C10-C11 -78°; O9-C10-C12-C13 60°,0.25
3,C4-C5-C6-C7 86°; C5-C6-C7-O8 -106°; C6-C7-O9-C10 -176°; C7-O9-C10-C11 -86°; O9-C10-C12-C13 63°,0.51
4,C4-C5-C6-C7 -77°; C5-C6-C7-O8 98°; C6-C7-O9-C10 176°; C7-O9-C10-C11 -81°; O9-C10-C12-C13 -61°,0.58

CC(=O)Nc1ccc(/N=C/Oc2cc3nc(Br)ccc3nn2)cc1:

conformer,shape,ΔE (kcal/mol)
1,C1-C2-N4-C5 -177°; C2-N4-C5-C6 0°; C7-C8-N9-C10 -44°; N9-C10-O11-C12 -167°; C10-O11-C12-C13 -160°,0.00
2,C1-C2-N4-C5 178°; C2-N4-C5-C6 5°; C7-C8-N9-C10 -45°; N9-C10-O11-C12 -173°; C10-O11-C12-C13 -166°,0.02
3,C1-C2-N4-C5 -178°; C2-N4-C5-C6 0°; C7-C8-N9-C10 -43°; N9-C10-O11-C12 171°; C10-O11-C12-C13 170°,0.09
4,C1-C2-N4-C5 176°; C2-N4-C5-C6 5°; C7-C8-N9-C10 140°; N9-C10-O11-C12 -167°; C10-O11-C12-C13 -162°,0.24
5,C1-C2-N4-C5 -175°; C2-N4-C5-C6 170°; C7-C8-N9-C10 -138°; N9-C10-O11-C12 2°; C10-O11-C12-C13 58°,0.86

OC/C=C/C=C\[SiH3]:

conformer,shape,ΔE (kcal/mol)
1,H8-O1-C2-C3 57°; O1-C2-C3-C4 -121°; C3-C4-C5-C6 178°,0.00
2,H8-O1-C2-C3 -63°; O1-C2-C3-C4 -6°; C3-C4-C5-C6 178°,0.24
3,H8-O1-C2-C3 -180°; O1-C2-C3-C4 0°; C3-C4-C5-C6 -180°,0.64
4,H8-O1-C2-C3 -171°; O1-C2-C3-C4 -127°; C3-C4-C5-C6 -180°,1.12
5,H8-O1-C2-C3 -65°; O1-C2-C3-C4 -115°; C3-C4-C5-C6 -178°,1.44

OC/C=C\C=C\[SiH3]:

conformer,shape,ΔE (kcal/mol)
1,H8-O1-C2-C3 57°; O1-C2-C3-C4 -121°; C3-C4-C5-C6 -180°,0.00
2,H8-O1-C2-C3 174°; O1-C2-C3-C4 135°; C3-C4-C5-C6 179°,0.99
3,H8-O1-C2-C3 47°; O1-C2-C3-C4 58°; C3-C4-C5-C6 178°,1.09
4,H8-O1-C2-C3 -179°; O1-C2-C3-C4 1°; C3-C4-C5-C6 180°,1.79
5,H8-O1-C2-C3 61°; O1-C2-C3-C4 -140°; C3-C4-C5-C6 -38°,2.46